Electron affinities of radicals (calculated, gas phase, 298.15 K, from a machine-learned potential, ±2 kJ/mol)

| radical | anion | electron affinity (kJ/mol) |
| --- | --- | --- |
| [CH2]C(=O)c1cc(S)ccn1 | [CH2-]C(=O)c1cc(S)ccn1 | 208.2 |
| CC(=O)c1cc([S])ccn1 | CC(=O)c1cc([S-])ccn1 | 297.3 |
| [O]C(=O)CC(O)(O)Oc1ccccc1 | O=C([O-])CC(O)(O)Oc1ccccc1 | 414.4 |
| O=C(O)[CH]C(O)(O)Oc1ccccc1 | O=C(O)[CH-]C(O)(O)Oc1ccccc1 | 261.1 |
| CCOC(=O)[CH]C(C)(C)C | CCOC(=O)[CH-]C(C)(C)C | 163.8 |